Conformers (computed, gas phase, atoms numbered as in the SMILES, hydrogens last, ±0.1 kcal/mol)

O=C(O)OB(O)n1cnc2ccccc21:

| conformer | shape | energy above the lowest (kcal/mol) |
| --- | --- | --- |
| 1 | O1-C2-O3-H16 0°; O1-C2-O4-B5 0°; C2-O4-B5-O6 0°; O4-B5-O6-H17 0°; O4-B5-N7-C8 0°; hydrogen bond O6-H···O1 1.89 Å | 0.00 |
| 2 | O1-C2-O3-H16 0°; O1-C2-O4-B5 0°; C2-O4-B5-O6 0°; O4-B5-O6-H17 0°; O4-B5-N7-C8 180°; hydrogen bond O6-H···O1 1.90 Å | 0.27 |
| 3 | O1-C2-O3-H16 180°; O1-C2-O4-B5 0°; C2-O4-B5-O6 0°; O4-B5-O6-H17 0°; O4-B5-N7-C8 1°; hydrogen bond O6-H···O1 1.88 Å | 1.69 |
| 4 | O1-C2-O3-H16 -180°; O1-C2-O4-B5 -1°; C2-O4-B5-O6 0°; O4-B5-O6-H17 0°; O4-B5-N7-C8 179°; hydrogen bond O6-H···O1 1.88 Å | 2.20 |

CC[C@H](Cl)CCc1ccco1:

| conformer | shape | energy above the lowest (kcal/mol) |
| --- | --- | --- |
| 1 | C1-C2-C3-Cl4 -172°; C2-C3-C5-C6 -178°; C3-C5-C6-C7 58°; C5-C6-C7-C8 -112° | 0.00 |
| 2 | C1-C2-C3-Cl4 66°; C2-C3-C5-C6 -172°; C3-C5-C6-C7 60°; C5-C6-C7-C8 -114° | 0.02 |
| 3 | C1-C2-C3-Cl4 -63°; C2-C3-C5-C6 -176°; C3-C5-C6-C7 175°; C5-C6-C7-C8 115° | 0.31 |
| 4 | C1-C2-C3-Cl4 -63°; C2-C3-C5-C6 -175°; C3-C5-C6-C7 63°; C5-C6-C7-C8 95° | 0.64 |

CC(C)(C)[C@H](NC(F)(F)F)C(=O)O:

| conformer | shape | energy above the lowest (kcal/mol) |
| --- | --- | --- |
| 1 | C1-C2-C5-N6 176°; C2-C5-N6-C7 147°; C5-N6-C7-F8 52°; C2-C5-C11-O12 88°; C5-C11-O13-H25 179° | 0.00 |
| 2 | C1-C2-C5-N6 178°; C2-C5-N6-C7 151°; C5-N6-C7-F8 -67°; C2-C5-C11-O12 -88°; C5-C11-O13-H25 180° | 1.49 |
| 3 | C1-C2-C5-N6 -58°; C2-C5-N6-C7 137°; C5-N6-C7-F8 -180°; C2-C5-C11-O12 -74°; C5-C11-O13-H25 7°; hydrogen bond O13-H···N6 1.99 Å | 3.53 |
| 4 | C1-C2-C5-N6 -69°; C2-C5-N6-C7 150°; C5-N6-C7-F8 179°; C2-C5-C11-O12 77°; C5-C11-O13-H25 179° | 4.15 |
| 5 | C1-C2-C5-N6 -63°; C2-C5-N6-C7 143°; C5-N6-C7-F8 172°; C2-C5-C11-O12 92°; C5-C11-O13-H25 -2° | 4.64 |

C=COCc1cc(OC(F)(F)F)ccc1N:

| conformer | shape | energy above the lowest (kcal/mol) |
| --- | --- | --- |
| 1 | C1-C2-O3-C4 0°; C2-O3-C4-C5 -180°; O3-C4-C5-C6 -118°; C6-C7-O8-C9 -91°; C7-O8-C9-F10 -61° | 0.00 |
| 2 | C1-C2-O3-C4 0°; C2-O3-C4-C5 -180°; O3-C4-C5-C6 120°; C6-C7-O8-C9 -92°; C7-O8-C9-F10 -60° | 0.03 |
| 3 | C1-C2-O3-C4 0°; C2-O3-C4-C5 -180°; O3-C4-C5-C6 -120°; C6-C7-O8-C9 2°; C7-O8-C9-F10 179° | 1.20 |
| 4 | C1-C2-O3-C4 1°; C2-O3-C4-C5 -75°; O3-C4-C5-C6 129°; C6-C7-O8-C9 -2°; C7-O8-C9-F10 -60° | 1.43 |
| 5 | C1-C2-O3-C4 2°; C2-O3-C4-C5 -75°; O3-C4-C5-C6 130°; C6-C7-O8-C9 180°; C7-O8-C9-F10 -60° | 1.56 |